Bond dissociation enthalpies of c1ccc2nc(Oc3ccc4cnccc4c3)ncc2c1, computed (isolated molecules, 298.15 K, machine-learned potential, ±0.03 eV):

{"bond": "C-O", "radicals_formed": "[c]1ncc2ccccc2n1 + [O]c1ccc2cnccc2c1", "bond_dissociation_enthalpy_ev": 3.667}
{"bond": "C-O", "radicals_formed": "[O]c1ncc2ccccc2n1 + [c]1ccc2cnccc2c1", "bond_dissociation_enthalpy_ev": 3.948}
{"bond": "C-H", "radicals_formed": "[c]1ccc2nc(Oc3ccc4cnccc4c3)ncc2c1 + hydrogen atom, [H]", "bond_dissociation_enthalpy_ev": 4.922}
{"bond": "C-H", "radicals_formed": "[c]1ccc2cnc(Oc3ccc4cnccc4c3)nc2c1 + hydrogen atom, [H]", "bond_dissociation_enthalpy_ev": 4.887}
{"bond": "C-H", "radicals_formed": "[c]1cccc2cnc(Oc3ccc4cnccc4c3)nc12 + hydrogen atom, [H]", "bond_dissociation_enthalpy_ev": 5.001}
{"bond": "C-H", "radicals_formed": "[c]1cc2cnccc2cc1Oc1ncc2ccccc2n1 + hydrogen atom, [H]", "bond_dissociation_enthalpy_ev": 4.937}
{"bond": "C-H", "radicals_formed": "[c]1cc(Oc2ncc3ccccc3n2)cc2ccncc12 + hydrogen atom, [H]", "bond_dissociation_enthalpy_ev": 4.925}
{"bond": "C-H", "radicals_formed": "[c]1nccc2cc(Oc3ncc4ccccc4n3)ccc12 + hydrogen atom, [H]", "bond_dissociation_enthalpy_ev": 4.597}
{"bond": "C-H", "radicals_formed": "[c]1cc2cc(Oc3ncc4ccccc4n3)ccc2cn1 + hydrogen atom, [H]", "bond_dissociation_enthalpy_ev": 4.717}
{"bond": "C-H", "radicals_formed": "[c]1cncc2ccc(Oc3ncc4ccccc4n3)cc12 + hydrogen atom, [H]", "bond_dissociation_enthalpy_ev": 4.929}
{"bond": "C-H", "radicals_formed": "[c]1c(Oc2ncc3ccccc3n2)ccc2cnccc12 + hydrogen atom, [H]", "bond_dissociation_enthalpy_ev": 4.922}
{"bond": "C-H", "radicals_formed": "[c]1nc(Oc2ccc3cnccc3c2)nc2ccccc12 + hydrogen atom, [H]", "bond_dissociation_enthalpy_ev": 4.595}
{"bond": "C-H", "radicals_formed": "[c]1cccc2nc(Oc3ccc4cnccc4c3)ncc12 + hydrogen atom, [H]", "bond_dissociation_enthalpy_ev": 4.909}